# Geometry and vibrations (calculated, gas phase, Å, at the energy minimum)

## O=C(O)[C@H]1CCC[C@H](O)O1, C6H10O4

Vibrational wavenumbers, cm⁻¹: 46, 102, 161, 200, 256, 322, 355, 388, 430, 464, 509, 559, 618, 677, 721, 741, 824, 867, 903, 922, 935, 1013, 1030, 1064, 1095, 1119, 1158, 1193, 1229, 1244, 1271, 1294, 1324, 1361, 1375, 1394, 1398, 1403, 1422, 1455, 1482, 1490, 1505, 1847, 3039, 3054, 3055, 3056, 3075, 3103, 3115, 3121, 3709, 3834
Zero-point energy: 438.6 kJ/mol
Entropy at 298.15 K (vibrations below 60 cm^-1 counted as 60): 391.9 J/(mol K)
Rotational constants (GHz): 2.418, 0.968, 0.808

20
C6H10O4
C 0.0974 -1.3941 -1.0098
H 1.5545 0.4270 0.4456
H 1.0591 -1.2001 -1.4870
H -1.4030 1.7116 -1.2335
H 1.0253 -1.9192 0.8918
H -1.9166 -0.6322 -1.1073
H 0.7519 2.3319 -1.4967
H -0.6953 -1.5482 0.9934
O 0.5780 1.4137 -1.7165
O 1.4057 -0.2939 3.0447
H -0.2047 -2.4039 -1.2844
H -0.6547 1.6614 2.1415
C -0.5859 1.0146 -1.0465
O -0.1526 1.2850 2.8789
H -0.9989 -0.3842 -2.5943
C 0.6606 0.3542 2.3653
C 0.5778 0.1647 0.8597
O -0.4080 1.0708 0.3607
C -0.9318 -0.3860 -1.5077
C 0.2412 -1.2730 0.5020

## O=C(O)[C@H]1CCC[C@@H](O)O1, C6H10O4

Vibrational wavenumbers, cm⁻¹: 47, 112, 157, 179, 274, 327, 339, 389, 393, 435, 514, 532, 621, 634, 674, 735, 850, 867, 902, 942, 949, 991, 1061, 1095, 1126, 1133, 1169, 1189, 1226, 1247, 1280, 1305, 1320, 1344, 1362, 1381, 1391, 1411, 1416, 1473, 1486, 1491, 1507, 1848, 2966, 3011, 3031, 3049, 3058, 3100, 3116, 3120, 3706, 3833
Zero-point energy: 437.3 kJ/mol
Entropy at 298.15 K (vibrations below 60 cm^-1 counted as 60): 393.8 J/(mol K)
Rotational constants (GHz): 2.292, 0.977, 0.733

20
C6H10O4
O 2.5469 -0.2216 1.0439
H 1.5999 1.2663 -0.0174
H -0.1354 0.8087 -1.5798
C -0.7658 -1.1558 -2.0751
H 0.8268 1.2855 2.3343
C -0.3322 -0.1270 -1.0435
H 0.6659 -2.1848 -1.4525
H 0.2730 -0.3822 2.1611
H 3.1935 -0.3030 0.3388
C -0.9224 1.0558 1.0631
H -2.3126 0.4737 -0.5089
C 0.4034 0.5652 1.6357
C -1.4244 0.0945 -0.0070
O 0.8637 -0.5929 -0.4323
O -1.7118 -0.9764 -2.7888
H -1.6607 1.1622 1.8562
H -0.7851 2.0472 0.6224
H -1.6768 -0.8685 0.4423
O -0.0372 -2.2766 -2.1123
C 1.3912 0.3298 0.5199

## O=C(O)[C@H]1CCC[C@@H](S)O1, C6H10O3S

Vibrational wavenumbers, cm⁻¹: 48, 113, 136, 150, 232, 271, 293, 344, 358, 403, 470, 511, 549, 620, 686, 730, 760, 851, 878, 890, 932, 953, 977, 1022, 1063, 1109, 1128, 1147, 1194, 1224, 1241, 1289, 1308, 1317, 1331, 1376, 1384, 1390, 1392, 1418, 1479, 1488, 1502, 1847, 2699, 2999, 3004, 3031, 3043, 3050, 3096, 3110, 3122, 3696
Zero-point energy: 422.6 kJ/mol
Entropy at 298.15 K (vibrations below 60 cm^-1 counted as 60): 408.3 J/(mol K)
Rotational constants (GHz): 1.866, 0.766, 0.568

20
C6H10O3S
H 0.1535 -1.6112 -1.4227
C -0.7786 0.9383 -0.7571
S 1.5201 -2.5966 0.9881
C 0.2986 -1.3170 0.6801
H -1.0474 -2.5004 -0.4860
H -2.2598 -0.4117 0.0200
H -2.0474 -0.5244 -1.7182
H 2.0116 -2.6105 -0.2568
H -0.3475 -1.3279 1.5664
O 2.1684 2.1687 0.7826
O 0.9605 -0.0583 0.6156
H -0.6128 1.0338 1.3869
H -0.1078 1.0151 -1.6155
H 2.3422 1.2180 0.8569
C -1.5123 -0.3963 -0.7781
O 0.3449 3.3933 0.4257
C -0.5294 -1.5464 -0.5721
C 0.0497 1.0321 0.5118
C 0.8588 2.3196 0.5655
H -1.4653 1.7817 -0.7933